Calculated proton affinities (isolated molecules, 298.15 K, ±0.5 kcal/mol):

COC(=O)C(=N)CC=O:

ion formed: atom | proton affinity (kcal/mol)
COC(=O)C(=[NH2+])CC=O: N | 218.2
COC(=[OH+])C(=N)CC=O: O | 201.3

COC(=O)C(C)=N:

COC(=O)C(C)=[NH2+]: N | 216.7
COC(=[OH+])C(C)=N: O | 202.2